Distorted molecules, computed positions (Å) and forces (eV/Å, ±0.009). Atoms in the order of the SMILES, hydrogens last

CC(=O)[C@H]1CC[C@@H]1C(C)(C)C

Energy above the relaxed shape: 4.304 eV

atom x y z Fx Fy Fz
C1 0.060 3.213 -1.463 -3.699 -1.345 -4.915
C2 -0.486 2.187 -0.599 1.012 -1.618 -0.215
O3 -1.593 2.343 -0.161 -0.881 -0.675 0.907
C4 0.488 1.013 -0.259 -1.997 1.832 4.476
C5 1.372 1.494 1.035 3.358 -3.103 -2.910
C6 1.317 0.004 1.603 -4.404 2.742 -0.588
C7 0.015 -0.104 0.728 1.630 -2.297 -3.759
C8 -0.438 -1.444 -0.024 1.647 -0.073 4.503
C9 -1.617 -1.262 -0.826 -2.192 7.653 2.436
C10 0.668 -2.002 -0.918 -0.373 -4.524 9.509
C11 -0.822 -2.475 1.250 -2.057 3.007 -0.738
H12 1.002 3.398 -1.310 5.086 2.011 1.769
H13 -0.668 4.006 -1.633 0.592 0.257 0.401
H14 0.277 2.787 -2.547 -1.021 0.204 1.716
H15 1.050 0.609 -1.034 1.123 -0.175 -1.445
H16 2.427 1.740 0.731 -1.015 0.340 0.504
H17 0.920 2.243 1.583 -0.999 1.270 1.231
H18 1.960 -0.669 1.214 2.760 -1.545 -1.123
H19 1.118 -0.185 2.633 0.184 0.170 0.825
H20 -0.832 0.136 1.213 -2.722 1.527 1.962
H21 -2.080 -2.048 -1.158 -2.258 -4.729 -1.941
H22 -1.440 -0.553 -1.622 0.269 -0.039 -0.705
H23 -2.512 -0.596 -0.248 2.245 -1.865 -1.028
H24 0.902 -1.401 -1.615 2.136 4.076 -5.014
H25 0.202 -2.894 -1.198 0.118 -1.636 -1.229
H26 1.503 -2.296 -0.051 -1.386 0.724 -2.971
H27 -1.780 -2.021 1.870 2.298 -0.761 -1.696
H28 -1.250 -3.341 0.739 0.755 -0.582 0.753
H29 -0.018 -2.497 2.006 -0.208 -0.846 -0.716

C=CC/C=C/OCC(=C)S

Energy above the relaxed shape: 10.908 eV

atom x y z Fx Fy Fz
C1 0.679 1.522 -2.176 -2.175 -6.285 12.711
C2 0.758 2.321 -1.167 3.850 6.250 3.703
C3 0.672 2.246 0.351 -10.474 3.202 -7.738
C4 0.149 1.120 0.659 -0.419 -15.566 5.046
C5 -0.872 0.639 1.394 -2.952 -1.540 -0.699
O6 -1.452 -0.857 1.673 2.669 2.897 -1.205
C7 -0.483 -2.041 1.380 5.223 11.303 -3.706
C8 -0.239 -2.086 -0.212 -5.342 -0.679 5.014
C9 0.920 -2.484 -0.516 -8.378 -2.226 -12.953
S10 -1.740 -2.323 -1.208 -0.474 2.321 2.388
H11 0.684 1.873 -2.977 0.611 4.386 -12.780
H12 0.186 0.643 -1.761 0.057 -0.766 -1.537
H13 1.328 3.314 -1.105 -0.998 -0.638 -2.145
H14 1.330 2.611 0.805 10.903 4.467 6.133
H15 -0.148 2.954 0.854 0.837 -0.126 -1.861
H16 0.962 0.048 0.592 -1.976 2.982 -0.388
H17 -1.784 1.250 1.545 0.629 -0.386 0.402
H18 0.518 -1.546 1.964 -2.357 -2.414 -1.579
H19 -1.059 -2.639 1.816 -3.727 -6.198 3.260
H20 1.668 -2.452 -0.071 11.762 0.255 7.417
H21 0.894 -2.817 -1.655 1.086 0.644 2.222
H22 -2.550 -1.369 -0.326 1.646 -1.879 -1.705

O[C@H](/C=C\c1ccco1)c1ccncc1

Energy above the relaxed shape: 7.140 eV

atom x y z Fx Fy Fz
O1 1.966 -1.058 1.681 -9.137 -7.734 -0.054
C2 0.975 -0.613 0.751 1.179 -0.087 1.499
C3 0.662 0.718 1.288 -1.146 3.323 -3.221
C4 0.493 1.930 0.680 0.608 -1.629 -3.361
C5 0.693 2.118 -0.860 -2.008 -1.323 9.932
C6 0.496 3.198 -1.500 -0.041 6.892 0.373
C7 0.781 2.749 -2.746 -1.495 14.212 -8.787
C8 0.848 1.526 -2.815 1.080 -5.704 -6.713
O9 0.763 1.121 -1.644 0.910 -7.826 4.485
C10 -0.259 -1.555 0.868 4.422 0.685 2.628
C11 -1.203 -1.383 -0.025 -3.567 2.697 -5.601
C12 -2.333 -2.159 0.002 -1.279 -1.475 -2.028
N13 -2.455 -3.169 0.894 -6.808 0.809 -6.072
C14 -1.651 -3.324 1.767 8.854 7.609 -0.887
C15 -0.450 -2.470 1.876 -1.333 -1.111 -0.893
H16 2.658 -0.606 1.717 8.948 6.420 -0.012
H17 1.458 -0.514 -0.218 -0.677 -0.544 -0.320
H18 0.446 0.794 2.262 -0.694 -0.520 3.749
H19 0.082 2.849 1.109 0.528 -0.569 0.408
H20 0.292 4.252 -1.119 0.514 -1.880 -0.684
H21 0.700 3.734 -3.836 0.426 -3.510 3.246
H22 0.951 0.887 -3.671 0.048 -0.421 0.323
H23 -1.117 -0.571 -0.905 -0.073 -1.900 2.197
H24 -3.115 -2.214 -0.860 1.492 0.622 1.774
H25 -1.714 -3.892 2.473 -1.354 -7.096 7.503
H26 0.262 -2.677 2.632 0.600 0.065 0.517

NC[C@H](Br)CCC(N)=O

Energy above the relaxed shape: 6.376 eV

atom x y z Fx Fy Fz
N1 1.572 1.619 -0.285 -0.539 0.077 6.038
C2 0.253 1.474 -0.751 -2.841 3.920 -0.438
C3 0.230 0.413 -1.638 -2.242 -10.254 -2.844
Br4 -1.723 0.047 -2.407 0.713 0.730 0.236
C5 0.363 -1.307 -0.710 -5.186 2.457 -4.405
C6 -0.794 -1.332 0.365 10.260 -2.849 2.648
C7 -0.247 -0.632 1.688 -4.304 1.604 -4.752
N8 -1.407 -0.103 2.376 10.799 1.062 0.586
O9 0.919 -0.288 1.715 -0.921 -0.555 2.292
H10 2.250 1.539 -0.913 3.060 -0.002 -3.779
H11 1.925 0.965 0.521 -1.906 1.654 -1.896
H12 -0.250 2.243 -1.524 1.818 0.253 1.841
H13 -0.596 1.551 0.038 1.740 -0.927 -0.968
H14 0.725 -0.014 -2.629 -0.194 2.451 2.271
H15 1.266 -1.030 -0.377 3.399 -0.441 1.410
H16 0.185 -2.047 -1.629 0.797 1.508 2.421
H17 -1.660 -1.195 -0.033 -5.531 0.841 -1.711
H18 -0.460 -2.367 0.613 -1.758 -0.235 0.233
H19 -0.937 0.210 3.195 -1.615 0.798 1.486
H20 -2.249 -0.382 2.184 -5.547 -2.092 -0.669